Computed electron affinities of radicals (gas phase, 298.15 K, from a machine-learned potential, ±0.5 kcal/mol)

radical	anion	electron affinity (kcal/mol)
N#C[C]1CCC(C#N)C1	N#C[C-]1CCC(C#N)C1	38.6
FC1CCC([S])C1	FC1CCC([S-])C1	53.3